Tautomeric equilibria (computed, isolated molecules, 298.15 K, from a machine-learned potential, ±1.7 kJ/mol):

{"tautomer_a": "CC(CC(F)(F)F)=C(N)O", "tautomer_b": "CC(CC(F)(F)F)C(N)=O", "delta_h_a_to_b_kj_per_mol": -91.2, "delta_g_a_to_b_kj_per_mol": -91.0}
{"tautomer_a": "CC(CC(F)(F)F)C(=N)O", "tautomer_b": "CC(CC(F)(F)F)C(N)=O", "delta_h_a_to_b_kj_per_mol": -52.1, "delta_g_a_to_b_kj_per_mol": -53.7}
{"tautomer_a": "CC(C=C(N)O)=C(N)O", "tautomer_b": "CC(CC(N)=O)C(N)=O", "delta_h_a_to_b_kj_per_mol": -176.1, "delta_g_a_to_b_kj_per_mol": -178.4}
{"tautomer_a": "CC(C=C(N)O)C(N)=O", "tautomer_b": "CC(CC(N)=O)C(N)=O", "delta_h_a_to_b_kj_per_mol": -87.7, "delta_g_a_to_b_kj_per_mol": -90.9}
{"tautomer_a": "CC(CC(N)=O)=C(N)O", "tautomer_b": "CC(CC(N)=O)C(N)=O", "delta_h_a_to_b_kj_per_mol": -88.1, "delta_g_a_to_b_kj_per_mol": -88.8}
{"tautomer_a": "CC(C=C(N)O)C(=N)O", "tautomer_b": "CC(CC(N)=O)C(N)=O", "delta_h_a_to_b_kj_per_mol": -150.4, "delta_g_a_to_b_kj_per_mol": -155.0}
{"tautomer_a": "CC(C=C(N)O)C1CC1", "tautomer_b": "CC(CC(N)=O)C1CC1", "delta_h_a_to_b_kj_per_mol": -100.5, "delta_g_a_to_b_kj_per_mol": -102.7}
{"tautomer_a": "CC(CC(=N)O)C1CC1", "tautomer_b": "CC(CC(N)=O)C1CC1", "delta_h_a_to_b_kj_per_mol": -48.1, "delta_g_a_to_b_kj_per_mol": -50.7}
{"tautomer_a": "CC(C=C(N)O)P(=O)(O)O", "tautomer_b": "CC(CC(N)=O)P(=O)(O)O", "delta_h_a_to_b_kj_per_mol": -89.7, "delta_g_a_to_b_kj_per_mol": -89.1}
{"tautomer_a": "CC(CC(=N)O)P(=O)(O)O", "tautomer_b": "CC(CC(N)=O)P(=O)(O)O", "delta_h_a_to_b_kj_per_mol": -57.2, "delta_g_a_to_b_kj_per_mol": -59.2}
{"tautomer_a": "CC(C=C(N)O)S(C)(=O)=O", "tautomer_b": "CC(CC(N)=O)S(C)(=O)=O", "delta_h_a_to_b_kj_per_mol": -70.5, "delta_g_a_to_b_kj_per_mol": -75.1}
{"tautomer_a": "CC(CC(=N)O)S(C)(=O)=O", "tautomer_b": "CC(CC(N)=O)S(C)(=O)=O", "delta_h_a_to_b_kj_per_mol": -53.1, "delta_g_a_to_b_kj_per_mol": -55.0}
{"tautomer_a": "CC(C=C(N)O)[N+](=O)[O-]", "tautomer_b": "CC(CC(N)=O)[N+](=O)[O-]", "delta_h_a_to_b_kj_per_mol": -76.8, "delta_g_a_to_b_kj_per_mol": -80.6}
{"tautomer_a": "CC(C=C(N)O)=[N+]([O-])O", "tautomer_b": "CC(CC(N)=O)[N+](=O)[O-]", "delta_h_a_to_b_kj_per_mol": -88.1, "delta_g_a_to_b_kj_per_mol": -90.2}
{"tautomer_a": "CC(CC(N)=O)=[N+]([O-])O", "tautomer_b": "CC(CC(N)=O)[N+](=O)[O-]", "delta_h_a_to_b_kj_per_mol": -35.6, "delta_g_a_to_b_kj_per_mol": -35.3}
{"tautomer_a": "CC(CC1CC1)=[N+]([O-])O", "tautomer_b": "CC(CC1CC1)[N+](=O)[O-]", "delta_h_a_to_b_kj_per_mol": -52.0, "delta_g_a_to_b_kj_per_mol": -48.9}
{"tautomer_a": "CC(C=CO)OO", "tautomer_b": "CC(CC=O)OO", "delta_h_a_to_b_kj_per_mol": -33.2, "delta_g_a_to_b_kj_per_mol": -31.6}
{"tautomer_a": "CC(C=CO)O[N+](=O)[O-]", "tautomer_b": "CC(CC=O)O[N+](=O)[O-]", "delta_h_a_to_b_kj_per_mol": -31.6, "delta_g_a_to_b_kj_per_mol": -31.8}
{"tautomer_a": "CC(C=CO)P(=O)(O)O", "tautomer_b": "CC(CC=O)P(=O)(O)O", "delta_h_a_to_b_kj_per_mol": -25.5, "delta_g_a_to_b_kj_per_mol": -24.1}
{"tautomer_a": "CC(CCN)=C(O)OO", "tautomer_b": "CC(CCN)C(=O)OO", "delta_h_a_to_b_kj_per_mol": -106.0, "delta_g_a_to_b_kj_per_mol": -98.4}
{"tautomer_a": "CC(CCN)=C(N)O", "tautomer_b": "CC(CCN)C(N)=O", "delta_h_a_to_b_kj_per_mol": -92.2, "delta_g_a_to_b_kj_per_mol": -91.7}
{"tautomer_a": "CC(CCN)C(=N)O", "tautomer_b": "CC(CCN)C(N)=O", "delta_h_a_to_b_kj_per_mol": -57.0, "delta_g_a_to_b_kj_per_mol": -56.7}